Reaction enthalpies from bond strengths (calculated, gas phase, 298.15 K, bond dissociation enthalpies in kcal/mol, machine-learned potential, ±0.5 kcal/mol):

N#CC1CCCC1Cl + CCl -> C + N#CC1CC(Cl)CC1Cl
Broken: H-C in N#CC1CCCC1Cl 97.3, C-Cl in CCl 83.6
Formed: H-C in C 104.7, C-Cl in N#CC1CC(Cl)CC1Cl 80.6
ΔH = 180.9 - 185.3 = -4.4 kcal/mol